Computed electron affinities of radicals (gas phase, 298.15 K, from a machine-learned potential, ±0.5 kcal/mol)

radical: anion | electron affinity (kcal/mol)
- [CH2]C(=O)c1cccnc1C(C)C: [CH2-]C(=O)c1cccnc1C(C)C | 53.5